# Conformers, computed (gas phase, atoms numbered as in the SMILES, hydrogens last, machine-learned potential, ±0.004 eV)

## CC(=O)NCC(=O)n1cc(Cl)cn1

| conformer | shape | relative energy (eV) |
| --- | --- | --- |
| 1 | C1-C2-N4-C5 179°; C2-N4-C5-C6 -179°; N4-C5-C6-O7 1°; C5-C6-N8-C9 -179° | 0.000 |
| 2 | C1-C2-N4-C5 -168°; C2-N4-C5-C6 77°; N4-C5-C6-O7 7°; C5-C6-N8-C9 179° | 0.019 |
| 3 | C1-C2-N4-C5 -178°; C2-N4-C5-C6 103°; N4-C5-C6-O7 -124°; C5-C6-N8-C9 -178° | 0.068 |
| 4 | C1-C2-N4-C5 -1°; C2-N4-C5-C6 -180°; N4-C5-C6-O7 1°; C5-C6-N8-C9 180° | 0.155 |
| 5 | C1-C2-N4-C5 15°; C2-N4-C5-C6 73°; N4-C5-C6-O7 -4°; C5-C6-N8-C9 179° | 0.167 |

## CC(=O)NCC(=O)n1ncc(C)c1C

| conformer | shape | relative energy (eV) |
| --- | --- | --- |
| 1 | C1-C2-N4-C5 -180°; C2-N4-C5-C6 -180°; N4-C5-C6-O7 0°; C5-C6-N8-N9 0° | 0.000 |
| 2 | C1-C2-N4-C5 -172°; C2-N4-C5-C6 88°; N4-C5-C6-O7 5°; C5-C6-N8-N9 -2° | 0.034 |
| 3 | C1-C2-N4-C5 179°; C2-N4-C5-C6 -110°; N4-C5-C6-O7 125°; C5-C6-N8-N9 -5°; hydrogen bond N4-H···N9 2.26 Å | 0.061 |
| 4 | C1-C2-N4-C5 -178°; C2-N4-C5-C6 107°; N4-C5-C6-O7 -124°; C5-C6-N8-N9 6°; hydrogen bond N4-H···N9 2.27 Å | 0.062 |
| 5 | C1-C2-N4-C5 1°; C2-N4-C5-C6 179°; N4-C5-C6-O7 0°; C5-C6-N8-N9 0° | 0.137 |